## Isomers, calculated (isolated molecules, 298.15 K)

### C12H13NO (±0.2 kcal/mol)

isomer: ΔH relative to the lowest isomer listed (kcal/mol)
CC#C[C@@H]1N[C@H]1c1ccc(OC)cc1: 0.0
CC#C[C@@H]1N[C@@H]1c1ccc(OC)cc1: 1.3

### C15H22N2O5 (±0.9 kcal/mol)

COC(=O)[C@@H]1CC[C@@H](OC[C@H]2CCc3nnoc32)[C@H](OC)C1: 0.0
C#C[C@@]1(NO)C[C@@H]2CN(C(=O)OC)CCC[C@@]2(C=O)C[C@@H]1O: 10.0
CN[C@@H]1[C@H](/C=N/O)O[C@@H]1C#C[C@@H]1CCC[C@H]1CCOC(=O)O: 29.3

### C4H8ClNOS (±0.4 kcal/mol)

NC(=O)CSCCCl: 0.0
SN1CCO[C@@H](Cl)C1: 33.3

### C5H9BN4O4 (±0.6 kcal/mol)

CN(N)c1nc(B(O)OC(N)=O)co1: 0.0
N[C@@H](B(O)O)N(O)c1cnc(C=O)[nH]1: 27.4

### C2H3ClN2O3 (±0.4 kcal/mol)

O=N[C@@H](Cl)C[N+](=O)[O-]: 0.0
O=N[C@@H](CCl)[N+](=O)[O-]: 2.5

### C13H19NO4S (±0.8 kcal/mol)

CO[C@@]1(C)C[C@@H](O)C[C@@H]1S(=O)(=O)Nc1ccccc1: 0.0
CSc1c(C(=O)OC(C)(C)C)ccc(CO)c1NO: 17.6

### C10H18OSi (±0.5 kcal/mol)

C[Si](C)(C)CCCc1ccco1: 0.0
C=C/C=C/[C@@H](OC=C)[Si](C)(C)C: 35.2
C=C/C=C\O[C@@H](C=C)[Si](C)(C)C: 36.2
C=CO[C@@H](C=C)/C=C/[Si](C)(C)C: 37.4

### C6H9NO2S (±0.5 kcal/mol)

O=CNC(=O)[C@@H]1CCCS1: 0.0
NC(=O)[C@@H]1CO[C@H]2SC[C@H]21: 20.2
Cc1nscc1[C@@H](O)CO: 22.3
CC(=O)[C@@]1(N)CS[C@@H]1C=O: 36.9
CCOc1cnc(SC)o1: 37.8
COCOc1ccsc1N: 43.7